Calculated positions (Å), a relaxed molecule. Atoms in the order of the SMILES, hydrogens last

C#C[C@@H](C)O

Triple bond: C1#C2

C3 [C@@H]: H7, C4, O5 clockwise seen from C2

atom x y z
C1 2.08 -0.02 1.02
C2 0.95 0.12 0.63
C3 -0.44 0.28 0.18
C4 -0.59 -0.05 -1.30
O5 -1.32 -0.59 0.89
H6 3.08 -0.14 1.36
H7 -0.74 1.32 0.34
H8 0.03 0.61 -1.90
H9 -1.63 0.07 -1.59
H10 -0.29 -1.08 -1.47
H11 -1.13 -0.51 1.82